**Acidities of NC(=O)c1cc(F)c(C(N)=O)o1, computed (isolated molecules, 298.15 K, ±2 kJ/mol)**

ion formed: atom, deprotonation enthalpy (kJ/mol)
[NH-]C(=O)c1oc(C(N)=O)cc1F: N, 1453.7